## Tautomers, computed (isolated molecules, 298.15 K, machine-learned potential, ±1.5 kJ/mol)

tautomer A: tautomer B, ΔH (A to B) (kJ/mol), ΔG (A to B) (kJ/mol)
C#CCC(=O)OCN: C#CC=C(O)OCN, 67.1, 70.3
C#CCC(=O)OCO: C#CC=C(O)OCO, 77.8, 78.5
C#CCC(=O)OCOC: C#CC=C(O)OCOC, 63.4, 66.2
C#CCC(=O)OCSC: C#CC=C(O)OCSC, 70.7, 72.0
C#CCCC(=O)OC: C#CCC=C(O)OC, 109.0, 110.1
C#CCOC(=O)CBr: C#CCOC(O)=CBr, 95.8, 97.3